**Geometry, calculated (gas phase, Å, at the energy minimum)**

15
C5H8ClF
C 1.1402 -1.3480 0.3754
Cl 2.5075 -0.9917 1.4588
C -0.7443 -0.1790 -0.9957
C -0.1271 0.9089 0.7627
C -1.1703 1.1581 -0.3498
F 0.1928 -2.0198 1.0976
H -0.8922 2.0059 -0.9733
H -0.5665 0.3786 1.6056
H -0.6704 -0.2293 -2.0791
H 1.3523 0.4144 -0.7700
H -2.2100 1.2604 -0.0508
C 0.5731 -0.0806 -0.1910
H 1.5168 -2.0262 -0.3861
H -1.3557 -1.0026 -0.6318
H 0.4538 1.7510 1.1276

Structure: F[C@H](Cl)C1CCC1

15
C7H5Cl2F
C -0.4881 0.9249 -1.4907
H -0.5791 -1.5176 1.5076
C -0.5574 -0.8340 0.6724
C 1.8196 -0.2649 1.2467
H 1.5346 1.3123 -0.9103
H 2.7390 -0.2607 0.6677
F 1.7768 -1.4176 1.9696
C 0.6017 -0.1205 0.3901
C -1.6857 -0.6727 -0.1232
C 0.6334 0.7543 -0.6922
Cl 1.9555 1.0980 2.3912
C -1.6409 0.2073 -1.1950
Cl -3.0434 0.4129 -2.1852
H -0.4745 1.6004 -2.3326
H -2.5915 -1.2222 0.0839

Structure: F[C@H](Cl)c1ccc(Cl)cc1

8
C2H2ClF3
Cl 1.6422 -0.7311 -1.0373
H 0.7352 1.3173 -0.3857
H -1.2976 0.4319 0.8310
F -0.5715 0.4246 -1.6082
F -0.8148 -1.4545 0.4535
C -0.4202 -0.1837 0.6336
C 0.3230 0.3322 -0.5880
F 0.4037 -0.1366 1.7010

Structure: FC(F)[C@H](F)Cl